Effects of one substituent (calculated, isolated molecules, 298.15 K, machine-learned potential, ±0.5 kcal/mol):

**Bond dissociation enthalpy**

substituent	molecule	product	bond dissociation enthalpy (kcal/mol)
cyclopropyl	CC(C)(C)c1cc(C2CC2)[nH]n1	CC(C)(C)C1=N[N]C(C2CC2)=C1 + [H]	98.2
fluoro	CC(C)(C)c1cc(F)[nH]n1	CC(C)(C)C1=N[N]C(F)=C1 + [H]	98.6
chloro	CC(C)(C)c1cc(Cl)[nH]n1	CC(C)(C)C1=N[N]C(Cl)=C1 + [H]	100.5
trifluoromethyl	CC(C)(C)c1cc(C(F)(F)F)[nH]n1	CC(C)(C)C1=N[N]C(C(F)(F)F)=C1 + [H]	105.8
carboxy	CC(C)(C)c1cc(C(=O)O)[nH]n1	CC(C)(C)C1=N[N]C(C(=O)O)=C1 + [H]	108.9

substituent	molecule	product	bond dissociation enthalpy (kcal/mol)
amino	NCc1cnccc1N	NCc1cn[c]cc1N + [H]	107.2
isopropyl	CC(C)c1ccncc1CN	CC(C)c1c[c]ncc1CN + [H]	107.4
ethyl	CCc1ccncc1CN	CCc1c[c]ncc1CN + [H]	107.4
tert-butyl	CC(C)(C)c1ccncc1CN	CC(C)(C)c1c[c]ncc1CN + [H]	107.6
carboxy	NCc1cnccc1C(=O)O	NCc1cn[c]cc1C(=O)O + [H]	108.2

**Proton affinity**

substituent	molecule	product	proton affinity (kcal/mol)
cyanomethyl	CC(=O)OC(CC#N)CS(C)(=O)=O	CC(=[OH+])OC(CC#N)CS(C)(=O)=O	200.4
ethynyl	C#CC(CS(C)(=O)=O)OC(C)=O	C#CC(CS(C)(=O)=O)OC(C)=[OH+]	203.6
acetoxy	CC(=O)OC(CS(C)(=O)=O)OC(C)=O	CC(=O)OC(CS(C)(=O)=O)OC(C)=[OH+]	204.5
phenyl	CC(=O)OC(CS(C)(=O)=O)c1ccccc1	CC(=[OH+])OC(CS(C)(=O)=O)c1ccccc1	205.6
methoxy	COC(CS(C)(=O)=O)OC(C)=O	COC(CS(C)(=O)=O)OC(C)=[OH+]	207.7